## Calculated conformers (gas phase, atoms numbered as in the SMILES, hydrogens last, from a machine-learned potential, ±0.4 kJ/mol)

### COc1nc(O)n([Si](C)(C)CNC(C)=O)n1

conformer,shape,relative energy (kJ/mol)
1,C1-O2-C3-N4 -179°; N4-C5-O6-H20 0°; C5-N7-Si8-C9 -43°; N7-Si8-C11-N12 -64°; Si8-C11-N12-C13 -98°; hydrogen bond N12-H···N16 2.24 Å,0.0
2,C1-O2-C3-N4 -180°; N4-C5-O6-H20 0°; C5-N7-Si8-C9 -83°; N7-Si8-C11-N12 65°; Si8-C11-N12-C13 100°; hydrogen bond N12-H···N16 2.24 Å,0.1
3,C1-O2-C3-N4 0°; N4-C5-O6-H20 0°; C5-N7-Si8-C9 -66°; N7-Si8-C11-N12 59°; Si8-C11-N12-C13 95°; hydrogen bond N12-H···N16 2.25 Å,2.6
4,C1-O2-C3-N4 0°; N4-C5-O6-H20 -148°; C5-N7-Si8-C9 -105°; N7-Si8-C11-N12 -112°; Si8-C11-N12-C13 66°; hydrogen bond O6-H···O15 1.67 Å,2.7
5,C1-O2-C3-N4 179°; N4-C5-O6-H20 3°; C5-N7-Si8-C9 -121°; N7-Si8-C11-N12 -68°; Si8-C11-N12-C13 -89°,5.3

### C=C[C@H](O/C=C/CF)[S@](C)=O

conformer,shape,relative energy (kJ/mol)
1,C1-C2-C3-O4 0°; C2-C3-O4-C5 88°; C3-O4-C5-C6 -12°; C5-C6-C7-F8 -113°; C2-C3-S9-C10 63°,0.0
2,C1-C2-C3-O4 -3°; C2-C3-O4-C5 162°; C3-O4-C5-C6 172°; C5-C6-C7-F8 -112°; C2-C3-S9-C10 59°,1.1
3,C1-C2-C3-O4 -164°; C2-C3-O4-C5 80°; C3-O4-C5-C6 -5°; C5-C6-C7-F8 -111°; C2-C3-S9-C10 55°,1.6
4,C1-C2-C3-O4 -5°; C2-C3-O4-C5 157°; C3-O4-C5-C6 6°; C5-C6-C7-F8 1°; C2-C3-S9-C10 58°,3.8
5,C1-C2-C3-O4 18°; C2-C3-O4-C5 160°; C3-O4-C5-C6 -178°; C5-C6-C7-F8 -113°; C2-C3-S9-C10 -60°,4.8

### C=C[C@H](O/C=C/CF)[S@@](C)=O

conformer,shape,relative energy (kJ/mol)
1,C1-C2-C3-O4 -158°; C2-C3-O4-C5 161°; C3-O4-C5-C6 -177°; C5-C6-C7-F8 -113°; C2-C3-S9-C10 65°,0.0
2,C1-C2-C3-O4 1°; C2-C3-O4-C5 88°; C3-O4-C5-C6 -9°; C5-C6-C7-F8 -112°; C2-C3-S9-C10 -169°,1.3
3,C1-C2-C3-O4 4°; C2-C3-O4-C5 153°; C3-O4-C5-C6 23°; C5-C6-C7-F8 1°; C2-C3-S9-C10 90°,2.9
4,C1-C2-C3-O4 4°; C2-C3-O4-C5 88°; C3-O4-C5-C6 -13°; C5-C6-C7-F8 -113°; C2-C3-S9-C10 76°,4.2
5,C1-C2-C3-O4 2°; C2-C3-O4-C5 159°; C3-O4-C5-C6 177°; C5-C6-C7-F8 -5°; C2-C3-S9-C10 75°,5.1

### C=C[C@H](O/C=C\CF)[S@](C)=O

conformer,shape,relative energy (kJ/mol)
1,C1-C2-C3-O4 -3°; C2-C3-O4-C5 166°; C3-O4-C5-C6 163°; C5-C6-C7-F8 -115°; C2-C3-S9-C10 61°,0.0
2,C1-C2-C3-O4 -1°; C2-C3-O4-C5 85°; C3-O4-C5-C6 -166°; C5-C6-C7-F8 113°; C2-C3-S9-C10 62°,2.7
3,C1-C2-C3-O4 -161°; C2-C3-O4-C5 165°; C3-O4-C5-C6 169°; C5-C6-C7-F8 -120°; C2-C3-S9-C10 52°,3.1
4,C1-C2-C3-O4 -133°; C2-C3-O4-C5 156°; C3-O4-C5-C6 -168°; C5-C6-C7-F8 124°; C2-C3-S9-C10 -69°,5.8
5,C1-C2-C3-O4 -117°; C2-C3-O4-C5 -60°; C3-O4-C5-C6 -180°; C5-C6-C7-F8 113°; C2-C3-S9-C10 169°,8.2